**Computed electron affinities of radicals (isolated molecules, 298.15 K, ±0.02 eV)**

| radical | anion | electron affinity (eV) |
| --- | --- | --- |
| [CH2]C(=O)NCOCSC | [CH2-]C(=O)NCOCSC | 1.836 |
| CSCOCC[O] | CSCOCC[O-] | 2.201 |
| CSCOC[S] | CSCOC[S-] | 2.376 |
| CSCOC[N]C(C)=O | CSCOC[N-]C(C)=O | 3.061 |